Calculated enthalpies of isomers (isolated molecules, 298.15 K, ±0.9 kJ/mol)

**C7H9NO3**

isomer,ΔH relative to the lowest isomer listed (kJ/mol)
CC#CCC(=O)O/N=C/OC,0.0
CC#CCC(=O)O/N=C\OC,13.5

**C6H13N3O**

isomer,ΔH relative to the lowest isomer listed (kJ/mol)
C1N[C@@H]2NCOCC[C@H]2N1,0.0
C1N[C@@H]2NCOCC[C@@H]2N1,1.0

**C13H25N3O4S**

isomer,ΔH relative to the lowest isomer listed (kJ/mol)
COC(=O)[C@@H]1CCN[C@@H]1N[C@H]1CCCC[C@H]1S(=O)(=O)CN,0.0
COC(=O)[C@@H]1CCN[C@H]1N[C@@H]1CCCC[C@H]1S(=O)(=O)CN,4.1
COC(=O)[C@@H]1CCN[C@@H]1N[C@@H]1CCCC[C@@H]1S(=O)(=O)CN,4.5
COC(=O)[C@@H]1CCN[C@@H]1N[C@@H]1CCCC[C@H]1S(=O)(=O)CN,12.8